# Electron affinities of radicals, calculated (gas phase, 298.15 K, from a machine-learned potential, ±0.6 kcal/mol)

| radical | anion | electron affinity (kcal/mol) |
| --- | --- | --- |
| C=CCC(C=C)OCC=C[NH] | C=CCC(C=C)OCC=C[NH-] | 37.6 |
| C=CCC=CCO[C](C=C)S(C)(=O)=O | C=CCC=CCO[C-](C=C)S(C)(=O)=O | 44.4 |
| C=CCC=CCOC([CH]C(=O)O)C=C | C=CCC=CCOC(C=C)[CH-]C(=O)O | 49.5 |
| [CH2]S(=O)(=O)C(C=C)OCC=CCC=C | C=CCC=CCOC(C=C)S([CH2-])(=O)=O | 54.8 |
| C=CCC=CCOC(C=C)CC([O])=O | C=CCC=CCOC(C=C)CC(=O)[O-] | 82.8 |